Deprotonation enthalpies of COCOC(=O)C[N+](=O)[O-], computed (gas phase, 298.15 K, from a machine-learned potential, ±0.02 eV):

ion formed: atom, deprotonation enthalpy (eV)
- COCOC(=O)[CH-][N+](=O)[O-]: C, 14.490